Geometry and vibrations, calculated (gas phase, Å, at the energy minimum)

**CC(=O)c1ccc(CC#N)[nH]1, C8H8N2O**

Harmonic vibrations (cm^-1): 22, 64, 82, 107, 144, 166, 267, 308, 348, 378, 482, 516, 551, 602, 626, 647, 688, 747, 794, 871, 942, 942, 946, 1004, 1010, 1047, 1062, 1126, 1223, 1247, 1273, 1320, 1353, 1397, 1461, 1469, 1475, 1482, 1487, 1533, 1613, 1721, 2301, 3051, 3053, 3115, 3124, 3167, 3248, 3262, 3620
Zero-point energy: 92.2 kcal/mol
Entropy at 298.15 K (vibrations below 60 cm^-1 counted as 60): 429.8 J/(mol K)
Rotational constants (GHz): 2.171, 0.683, 0.533

19
C8H8N2O
C 2.8637 -1.8850 0.4971
H 1.3030 -3.1608 1.0448
N 0.7073 -0.1291 -0.2447
O 0.6128 2.4721 -1.1038
C -0.4141 2.0030 -0.6415
H -2.4497 0.1103 0.5359
C 0.4753 -1.3724 0.2473
C -0.8500 -1.4424 0.6305
H 1.5514 -2.9777 -0.6842
C 1.5279 -2.4371 0.2638
C -1.6741 2.8120 -0.5006
H -1.8257 3.0588 0.5506
H -1.5725 3.7289 -1.0720
N 3.9068 -1.4111 0.6486
H -2.5433 2.2513 -0.8400
H 1.5858 0.2511 -0.5602
C -1.4302 -0.1836 0.3568
C -0.4396 0.6165 -0.1827
H -1.3349 -2.3049 1.0543

**Cc1nnc(CCO)cc1N, C7H11N3O**

Harmonic vibrations (cm^-1): 26, 112, 156, 177, 194, 223, 280, 304, 335, 390, 434, 449, 456, 489, 550, 575, 645, 656, 743, 764, 765, 869, 892, 944, 982, 1042, 1059, 1077, 1090, 1110, 1149, 1196, 1224, 1246, 1264, 1333, 1363, 1403, 1408, 1451, 1460, 1470, 1479, 1496, 1502, 1512, 1595, 1642, 1672, 3010, 3027, 3032, 3077, 3088, 3096, 3158, 3176, 3590, 3702, 3704
Zero-point energy: 114.8 kcal/mol
Entropy at 298.15 K (vibrations below 60 cm^-1 counted as 60): 418.8 J/(mol K)
Rotational constants (GHz): 2.561, 0.657, 0.535

22
C7H11N3O
H 2.3834 -0.2534 -2.9352
H -1.7786 0.7223 2.2642
H -2.6482 -1.4599 3.0767
H 0.1263 -1.3693 2.7952
H 1.1536 1.8325 -2.9320
C -0.7767 0.7770 -0.5038
N 1.4693 -0.6923 0.0410
H -1.6855 1.3362 -0.6864
C 2.6374 0.0580 -1.9206
C 1.4266 0.0650 -1.0422
C -0.6676 -0.0435 0.6188
H -1.7209 -2.2896 1.8240
N 0.2666 1.5797 -2.5348
H 3.3678 -0.6315 -1.5094
H -0.4246 2.3067 -2.5886
H -2.7448 -0.1228 1.0630
H 3.0916 1.0498 -1.9788
O -0.6555 -1.4031 3.3633
C 0.2945 0.8470 -1.3697
C -1.7984 -0.1518 1.6084
N 0.4297 -0.7513 0.8774
C -1.7460 -1.4057 2.4696

**C#C[C@H]1C[C@H]1/C=C\[Si](C)(C)C, C10H16Si**

Harmonic vibrations (cm^-1): 23, 47, 84, 102, 137, 150, 159, 169, 172, 189, 210, 219, 235, 283, 304, 437, 499, 531, 591, 604, 619, 661, 676, 689, 700, 706, 744, 770, 776, 784, 836, 863, 863, 872, 889, 950, 997, 1012, 1068, 1108, 1124, 1147, 1216, 1267, 1288, 1289, 1296, 1347, 1386, 1426, 1457, 1460, 1460, 1470, 1471, 1478, 1491, 1652, 2176, 3026, 3027, 3027, 3108, 3108, 3109, 3110, 3111, 3114, 3114, 3138, 3148, 3175, 3186, 3245, 3464
Zero-point energy: 141.3 kcal/mol
Entropy at 298.15 K (vibrations below 60 cm^-1 counted as 60): 502.4 J/(mol K)
Rotational constants (GHz): 1.823, 0.455, 0.429

27
C10H16Si
H -1.5783 -2.5545 1.9248
Si 0.3995 -1.5890 0.7906
H -1.8427 1.8821 -2.3793
H -2.8188 2.0665 -0.8450
H 0.4627 0.7822 -2.2745
C 0.7097 -0.7495 -0.8498
H -0.9361 3.3193 0.2005
H -1.7334 -2.6830 0.1714
H -2.0507 -1.1482 0.9719
C -1.8462 1.9792 -1.3040
H 1.3021 -3.6870 1.7563
H 2.0015 -0.2707 2.1402
H 1.3955 -1.2447 -1.5334
C 0.9368 -0.4967 2.2115
C -1.4090 -2.0299 0.9827
H 0.4005 0.4525 2.2269
H 2.4744 -2.9379 0.6734
C 0.1858 0.4038 -1.2945
C 1.4142 -3.1568 0.8095
C -0.7134 2.7633 -0.6986
H 1.8157 4.3272 -2.9092
H -1.0322 0.9083 0.4387
C 1.0923 3.8758 -2.2774
C -0.7685 1.2450 -0.5535
C 0.2685 3.3704 -1.5558
H 1.1081 -3.8327 0.0097
H 0.7621 -0.9949 3.1668

**c1cc(Sc2cn[nH]n2)c2nsnc2n1, C7H4N6S2**

Harmonic vibrations (cm^-1): 26, 43, 54, 136, 176, 196, 262, 291, 295, 408, 473, 500, 518, 550, 553, 572, 606, 616, 702, 721, 740, 810, 845, 863, 871, 889, 925, 983, 983, 1004, 1009, 1065, 1141, 1198, 1225, 1235, 1307, 1316, 1330, 1361, 1388, 1399, 1442, 1515, 1530, 1546, 1611, 3170, 3201, 3286, 3674
Zero-point energy: 75.1 kcal/mol
Entropy at 298.15 K (vibrations below 60 cm^-1 counted as 60): 451.9 J/(mol K)
Rotational constants (GHz): 0.826, 0.424, 0.312

19
C7H4N6S2
H 2.0462 2.5167 0.0617
N -2.0865 -1.7336 2.6164
H 2.1564 2.8638 -2.3713
C 1.6711 1.9694 -2.0000
C -0.7662 -1.5878 2.5578
H -3.5174 -0.4351 1.9690
C 1.6189 1.7680 -0.5902
N -0.1405 -1.4260 -0.7617
N 0.0073 -0.8747 -3.1911
C -0.4815 -0.3483 1.9694
C 0.4714 -0.2599 -1.0084
C 1.0232 0.6520 -0.0629
N -1.6312 0.2632 1.6760
H -0.0968 -2.3500 2.9114
N 1.1658 1.1685 -2.9057
S -0.5494 -2.0103 -2.2069
C 0.5650 0.0599 -2.4034
N -2.5345 -0.6142 2.0702
S 1.0787 0.3784 1.6697